Conformers (computed, gas phase, atoms numbered as in the SMILES, hydrogens last, from a machine-learned potential, ±0.004 eV):

CC/C=N/OC(=O)CC(F)F

conformer	shape	energy above the lowest (eV)
1	C1-C2-C3-N4 3°; C3-N4-O5-C6 -163°; N4-O5-C6-O7 6°; O5-C6-C8-C9 -143°; C6-C8-C9-F10 -172°	0.000
2	C1-C2-C3-N4 0°; C3-N4-O5-C6 179°; N4-O5-C6-O7 177°; O5-C6-C8-C9 -173°; C6-C8-C9-F10 74°	0.002
3	C1-C2-C3-N4 121°; C3-N4-O5-C6 180°; N4-O5-C6-O7 -2°; O5-C6-C8-C9 154°; C6-C8-C9-F10 -72°	0.006
4	C1-C2-C3-N4 -119°; C3-N4-O5-C6 164°; N4-O5-C6-O7 -6°; O5-C6-C8-C9 142°; C6-C8-C9-F10 -71°	0.006
5	C1-C2-C3-N4 -116°; C3-N4-O5-C6 -177°; N4-O5-C6-O7 -177°; O5-C6-C8-C9 172°; C6-C8-C9-F10 -74°	0.007

CC/C=N\OC(=O)CC(F)F

conformer	shape	energy above the lowest (eV)
1	C1-C2-C3-N4 110°; C3-N4-O5-C6 176°; N4-O5-C6-O7 176°; O5-C6-C8-C9 -171°; C6-C8-C9-F10 74°	0.000
2	C1-C2-C3-N4 -86°; C3-N4-O5-C6 -168°; N4-O5-C6-O7 6°; O5-C6-C8-C9 -151°; C6-C8-C9-F10 -172°	0.014
3	C1-C2-C3-N4 -83°; C3-N4-O5-C6 175°; N4-O5-C6-O7 -4°; O5-C6-C8-C9 149°; C6-C8-C9-F10 -71°	0.014
4	C1-C2-C3-N4 81°; C3-N4-O5-C6 -164°; N4-O5-C6-O7 5°; O5-C6-C8-C9 -125°; C6-C8-C9-F10 -175°	0.016
5	C1-C2-C3-N4 -121°; C3-N4-O5-C6 157°; N4-O5-C6-O7 -9°; O5-C6-C8-C9 138°; C6-C8-C9-F10 -70°	0.024